A relaxed molecule: calculated positions (Å); atoms in the order of the SMILES, hydrogens last

atom x y z
O1 3.109 -2.678 1.049
N2 2.578 -1.581 0.980
O3 2.569 -0.747 1.874
C4 1.860 -1.237 -0.291
C5 2.211 0.188 -0.751
C6 0.984 1.029 -0.415
C7 -0.172 0.057 -0.672
C8 -1.491 0.496 -0.157
C9 -2.682 0.764 -0.751
C10 -3.577 1.164 0.294
C11 -2.861 1.105 1.441
O12 -1.585 0.701 1.188
C13 0.343 -1.244 -0.034
H14 2.177 -2.002 -0.990
H15 2.364 0.164 -1.830
H16 3.127 0.549 -0.290
H17 0.910 1.937 -1.012
H18 0.992 1.305 0.639
H19 -0.282 -0.085 -1.751
H20 -2.893 0.688 -1.803
H21 -4.609 1.451 0.202
H22 -3.093 1.307 2.470
H23 -0.139 -2.135 -0.429
H24 0.159 -1.197 1.039

Bonds of each atom but hydrogen, with their lengths:
O1: N2 1.221
N2: O1 1.221, O3 1.223, C4 1.500
O3: N2 1.223
C4: N2 1.500, C5 1.538, C13 1.539, H14 1.084
C5: C4 1.538, C6 1.525, H15 1.090, H16 1.087
C6: C5 1.525, C7 1.532, H17 1.089, H18 1.090
C7: C6 1.532, C8 1.482, C13 1.538, H19 1.094
C8: C7 1.482, C9 1.358, O12 1.364
C9: C8 1.358, C10 1.433, H20 1.076
C10: C9 1.433, C11 1.353, H21 1.075
C11: C10 1.353, O12 1.362, H22 1.074
O12: C8 1.364, C11 1.362
C13: C4 1.539, C7 1.538, H23 1.087, H24 1.090

Double bond: O1=N2
Aromatic bonds: C8:C9, C8:O12, C9:C10, C10:C11, C11:O12

SMILES: O=[N+]([O-])[C@@H]1CC[C@H](c2ccco2)C1